Reaction thermochemistry (computed, gas phase, 298.15 K, ±0.7 kcal/mol)

reaction: reaction enthalpy (kcal/mol)
C#CC1CCC(=O)C(SC)C1 + methylamine (CN) = C#CC1CCC(=NC)C(SC)C1 + water (O): -1.1
C#CC1CCC(=O)C(SC)C1 + chlorine (ClCl) = C#CC1CCC(=O)C(SC)C1Cl + hydrogen chloride (Cl): -25.9
C#CC1CCC(=O)C(SC)C1 + chlorine (ClCl) = C#CC1CC(SC)C(=O)CC1Cl + hydrogen chloride (Cl): -29.2
C#CC1CCC(=O)C(SC)C1 + hydrogen cyanide (C#N) = C#CC1CCC(O)(C#N)C(SC)C1: -13.7
C#CC1CCC(=O)C(SC)C1 + water (O) = C#CC1CCC(O)(O)C(SC)C1: -8.8
C#CC1CCC(=O)C(SC)C1 + hydrogen ([H][H]) = C#CC1CCC(O)C(SC)C1: -16.8
C#CC1CCC(=O)C(SC)C1 + hydrogen peroxide (OO) = C#CC1CCC(=O)C(S(C)=O)C1 + water (O): -52.0
C#CC1CCC(=O)C(SC)C1 + hydroxylamine (NO) = C#CC1CCC(=NO)C(SC)C1 + water (O): -9.6